# Geometry (computed, isolated molecules, Å, at the energy minimum)

17
C5H8N2O2
O -0.540 -0.231 3.401
H -0.149 1.398 -2.774
O -0.466 -0.538 -2.109
C -0.291 -0.877 0.992
H -0.997 -1.672 0.834
H -1.048 1.264 -1.248
H -1.201 -0.925 3.438
H 1.523 -0.014 -1.824
H 1.311 1.395 2.514
C 0.593 -0.293 0.053
H 1.048 -1.692 -1.491
C -0.044 -0.178 2.148
N 0.910 0.731 1.878
C -0.888 0.805 -2.227
C 0.746 -0.651 -1.389
N 1.315 0.683 0.585
H -1.823 0.796 -2.778
SMILES: COCc1cc(O)[nH]n1

21
C7H9F3O2
H 2.818 3.349 0.760
F -3.202 -2.817 -1.383
H 2.266 0.809 0.914
H -0.970 -2.340 0.956
C 1.847 3.546 0.308
O -0.202 2.514 0.948
O -0.631 -1.860 -1.030
H 1.411 4.446 0.728
C 1.485 1.009 0.172
C 0.920 2.377 0.517
C -2.468 -3.135 -0.319
H -2.079 -1.130 0.257
H -0.172 -0.148 1.047
C 0.281 -0.862 -0.888
H 1.999 1.071 -0.790
F -3.303 -3.349 0.705
C -1.504 -2.036 0.053
H 0.886 -0.779 -1.780
H 2.011 3.685 -0.762
C 0.451 -0.068 0.169
F -1.844 -4.282 -0.582
SMILES: CC(=O)C/C=C/OCC(F)(F)F

21
C7H9F3O2
H 1.632 -0.360 0.026
F 0.394 0.363 2.507
H -0.507 -0.685 -1.897
C 2.017 -0.786 -0.900
C 0.017 0.234 -2.156
O -1.375 -0.128 0.355
F -0.912 -0.733 3.834
H -0.223 0.516 -3.178
C -1.737 -0.257 1.702
H -1.230 1.931 0.641
C -0.983 1.126 -0.039
H -2.445 -1.077 1.784
C -0.372 1.326 -1.203
F 0.041 -1.734 2.176
H -0.119 2.345 -1.459
C 1.520 0.005 -2.081
H -2.188 0.654 2.098
H 1.638 -1.806 -0.963
O 2.266 0.458 -2.920
C -0.535 -0.596 2.560
H 3.102 -0.796 -0.889
SMILES: CC(=O)C/C=C\OCC(F)(F)F

19
C7H11Br
C 0.666 1.697 -0.432
C 0.356 0.596 0.484
H 1.373 2.436 -0.074
C -1.153 -1.331 1.154
H 0.968 -1.966 -0.443
H -1.392 -0.039 -0.517
H 1.590 1.415 1.985
C 0.919 0.616 1.703
H 0.624 -0.880 -1.786
H -0.380 -1.896 1.675
Br 0.577 3.319 -2.743
C 0.173 -1.433 -0.964
C -0.560 -0.511 0.015
H -1.871 -2.048 0.758
H -1.663 -0.698 1.878
H -0.513 -2.170 -1.382
H 0.726 -0.150 2.438
H -0.576 1.188 -2.104
C 0.135 1.856 -1.646
SMILES: C=C(/C=C/Br)C(C)C

19
C7H11Br
H -1.496 1.488 -0.240
C -0.586 -0.419 -0.692
H -0.868 -1.472 -0.585
H 2.631 0.475 0.362
Br 1.526 1.632 2.857
C 0.649 -0.212 0.156
H -1.279 -0.364 -2.728
H 0.701 -0.593 3.640
H 1.871 0.707 -1.303
C 0.843 -0.115 2.684
C -1.739 0.429 -0.149
H 0.442 -0.732 -2.581
H -1.932 0.219 0.903
C 1.776 0.356 -0.287
C 0.533 -0.715 1.535
H 0.094 -1.703 1.644
H -0.141 0.918 -2.335
C -0.372 -0.135 -2.170
H -2.653 0.237 -0.710
SMILES: C=C(/C=C\Br)C(C)C

14
C4H6FNO2
H -1.039 0.027 -1.913
C -0.301 -0.086 -1.130
O -1.060 0.131 2.311
H -1.844 -0.956 0.205
C -0.800 -0.693 0.139
C -0.160 -0.301 1.418
H 1.508 0.774 -0.348
H 1.288 0.950 -2.108
H -0.567 0.378 3.104
F 0.219 2.199 -0.957
C 0.784 0.943 -1.142
N 0.004 -1.475 -0.805
O 1.024 -0.365 1.644
H 0.945 -1.525 -0.418
SMILES: O=C(O)[C@@H]1N[C@@H]1CF